## Calculated reaction thermochemistry (gas phase, 298.15 K, from a machine-learned potential, ±3 kJ/mol)

reaction: heat of reaction (kJ/mol)
C=COCC=CN + hydrogen chloride (Cl) ⇌ C=COCCC(N)Cl: -68
C=COCC=CN + hydrogen bromide (Br) ⇌ C=COCCC(N)Br: -77
C=COCC=CN + 1,3-butadiene (C=CC=C) ⇌ C=COCC1CC=CCC1N: -153
C=COCC=CN + hydrogen chloride (Cl) ⇌ CC(Cl)OCC=CN: -78
C=COCC=CN + water (O) ⇌ C=COCCC(N)O: -53
C=COCC=CN + bromine (BrBr) ⇌ C=COCC(Br)C(N)Br: -117
C=COCC=CN + water (O) ⇌ C=COCC(O)CN: -32
C=COCC=CNC(C)=O + methane (C) ⇌ methyl vinyl ether (C=COC) + CC=CNC(C)=O: 22
C=COCC=CNC(C)=O + hydrogen ([H][H]) ⇌ CCOCC=CNC(C)=O: -117
C=COCC=CNC(C)=O + water (O) ⇌ CC(=O)NC=CCOC(C)O: -71
C=COCC=CNC(C)=O + water (O) ⇌ C=COCC=CN + acetic acid (CC(=O)O): 16
C=COCC=CNC(C)=O + hydrogen bromide (Br) ⇌ CC(=O)NC=CCOC(C)Br: -77
C=COCC=CNC(C)=O + chlorine (ClCl) ⇌ C=COCC=CNC(=O)CCl + hydrogen chloride (Cl): -108
C=COCC=CNC(C)=O + hydrogen chloride (Cl) ⇌ C=COCCC(Cl)NC(C)=O: -50
C=COCC=CNC(C)=O + bromine (BrBr) ⇌ CC(=O)NC=CCOC(Br)CBr: -124
C=COCC=COC + water (O) ⇌ C=COCCC(O)OC: -71
C=COCC=COC + hydrogen bromide (Br) ⇌ COC=CCOC(C)Br: -85
C=COCC=COC + bromine (BrBr) ⇌ COC=CCOC(Br)CBr: -118
C=COCC=COC + 1,3-butadiene (C=CC=C) ⇌ COC=CCOC1CC=CCC1: -153
C=COCC=COC + hydrogen ([H][H]) ⇌ C=COCCCOC: -111
C=COCC=COC + methane (C) ⇌ methyl vinyl ether (C=COC) + CC=COC: 21
C=COCC=COC + chlorine (ClCl) ⇌ C=COCC=COCCl + hydrogen chloride (Cl): -120
C=COCC=COC + hydrogen bromide (Br) ⇌ C=COCCC(Br)OC: -79
C=COCC=CP(C)C + 1,3-butadiene (C=CC=C) ⇌ CP(C)C=CCOC1CC=CCC1: -156
C=COCC=CP(C)C + hydrogen chloride (Cl) ⇌ CC(Cl)OCC=CP(C)C: -73
C=COCC=CP(C)C + water (O) ⇌ C=COCCC(O)P(C)C: -34
C=COCC=CP(C)C + hydrogen bromide (Br) ⇌ C=COCCC(Br)P(C)C: -70
C=COCC=CP(C)C + bromine (BrBr) ⇌ CP(C)C=CCOC(Br)CBr: -115
C=COCC=CP(C)C + hydrogen bromide (Br) ⇌ C=COCC(Br)CP(C)C: -69
C=COCC=CP(C)C + hydrogen ([H][H]) ⇌ CCOCC=CP(C)C: -106
C=COCC=CP(C)C + 1,3-butadiene (C=CC=C) ⇌ C=COCC1CC=CCC1P(C)C: -158